## Conformers (calculated, isolated molecules, atoms numbered as in the SMILES, hydrogens last, ±0.1 kcal/mol)

### CC#CC(=O)C(=O)[S@](C)=O

conformer: shape, ΔE (kcal/mol)
1: C3-C4-C6-O7 43°; C4-C6-S8-C9 159°, 0.00
2: C3-C4-C6-O7 42°; C4-C6-S8-C9 160°, 0.00
3: C3-C4-C6-O7 44°; C4-C6-S8-C9 158°, 0.02
4: C3-C4-C6-O7 -73°; C4-C6-S8-C9 94°, 0.15

### COCC[C@](O)(C#N)OC

1: C1-O2-C3-C4 -176°; O2-C3-C4-C5 62°; C3-C4-C5-O6 -66°; C4-C5-O6-H18 38°; C4-C5-O9-C10 179°; hydrogen bond O6-H···O2 1.86 Å, 0.00
2: C1-O2-C3-C4 175°; O2-C3-C4-C5 -61°; C3-C4-C5-O6 64°; C4-C5-O6-H18 -33°; C4-C5-O9-C10 -178°; hydrogen bond O6-H···O2 1.85 Å, 0.71
3: C1-O2-C3-C4 80°; O2-C3-C4-C5 62°; C3-C4-C5-O6 -61°; C4-C5-O6-H18 39°; C4-C5-O9-C10 180°; hydrogen bond O6-H···O2 1.86 Å, 1.37
4: C1-O2-C3-C4 173°; O2-C3-C4-C5 -63°; C3-C4-C5-O6 64°; C4-C5-O6-H18 -32°; C4-C5-O9-C10 -64°; hydrogen bond O6-H···O2 1.85 Å, 3.81
5: C1-O2-C3-C4 -174°; O2-C3-C4-C5 62°; C3-C4-C5-O6 -68°; C4-C5-O6-H18 40°; C4-C5-O9-C10 64°; hydrogen bond O6-H···O2 1.87 Å, 4.08

### CN(C)CC(=O)/C=C(\O)c1ccc(F)cc1

1: C1-N2-C4-C5 167°; N2-C4-C5-O6 151°; C4-C5-C7-C8 -178°; C7-C8-O9-H26 0°; C7-C8-C10-C11 -178°; hydrogen bond O9-H···O6 1.61 Å, 0.00
2: C1-N2-C4-C5 66°; N2-C4-C5-O6 -2°; C4-C5-C7-C8 -180°; C7-C8-O9-H26 0°; C7-C8-C10-C11 -17°; hydrogen bond O9-H···O6 1.63 Å, 2.14
3: C1-N2-C4-C5 175°; N2-C4-C5-O6 126°; C4-C5-C7-C8 5°; C7-C8-O9-H26 16°; C7-C8-C10-C11 25°; hydrogen bond O9-H···N2 1.61 Å, 2.44
4: C1-N2-C4-C5 66°; N2-C4-C5-O6 -80°; C4-C5-C7-C8 -177°; C7-C8-O9-H26 0°; C7-C8-C10-C11 17°; hydrogen bond O9-H···O6 1.60 Å, 2.61

### NC(=O)[C@H](N)C(=O)NCBr

1: H11-N1-C2-O3 168°; N1-C2-C4-N5 174°; C2-C4-N5-H14 7°; C2-C4-C6-O7 -64°; C4-C6-N8-C9 175°; hydrogen bond N1-H···O7 2.04 Å; hydrogen bond N5-H···O3 2.07 Å; hydrogen bond N8-H···N5 2.10 Å, 0.00
2: H11-N1-C2-O3 -179°; N1-C2-C4-N5 4°; C2-C4-N5-H14 112°; C2-C4-C6-O7 134°; C4-C6-N8-C9 174°; hydrogen bond N5-H···O7 2.08 Å; hydrogen bond N8-H···O3 1.95 Å, 0.12
3: H11-N1-C2-O3 -180°; N1-C2-C4-N5 6°; C2-C4-N5-H14 107°; C2-C4-C6-O7 139°; C4-C6-N8-C9 -172°; hydrogen bond N5-H···O7 2.08 Å; hydrogen bond N8-H···O3 1.99 Å, 0.44